## Conformers (computed, gas phase, atoms numbered as in the SMILES, hydrogens last, ±0.4 kJ/mol)

### C=CC[C@@H](C=C)S/C=C\C1CCC1

conformer: shape | energy above the lowest (kJ/mol)
- 1: C1-C2-C3-C4 119°; C2-C3-C4-C5 64°; C3-C4-C5-C6 -126°; C3-C4-S7-C8 175°; C4-S7-C8-C9 -149° | 0.0
- 2: C1-C2-C3-C4 125°; C2-C3-C4-C5 176°; C3-C4-C5-C6 10°; C3-C4-S7-C8 -60°; C4-S7-C8-C9 134° | 0.3
- 3: C1-C2-C3-C4 116°; C2-C3-C4-C5 -60°; C3-C4-C5-C6 -125°; C3-C4-S7-C8 172°; C4-S7-C8-C9 -149° | 2.4
- 4: C1-C2-C3-C4 117°; C2-C3-C4-C5 68°; C3-C4-C5-C6 14°; C3-C4-S7-C8 -65°; C4-S7-C8-C9 145° | 3.6
- 5: C1-C2-C3-C4 126°; C2-C3-C4-C5 177°; C3-C4-C5-C6 -122°; C3-C4-S7-C8 178°; C4-S7-C8-C9 -180° | 5.9

### CC(=O)O[C@@H]1CC[C@@H](O)C1

- 1: C1-C2-O4-C5 -180°; C2-O4-C5-C6 -82°; C7-C8-O9-H20 -64° | 0.0
- 2: C1-C2-O4-C5 -180°; C2-O4-C5-C6 -170°; C7-C8-O9-H20 -63° | 0.2
- 3: C1-C2-O4-C5 179°; C2-O4-C5-C6 -170°; C7-C8-O9-H20 173° | 0.2
- 4: C1-C2-O4-C5 180°; C2-O4-C5-C6 57°; C7-C8-O9-H20 -61° | 6.3

### CC(=O)O[C@@H]1CC[C@H](O)C1

- 1: C1-C2-O4-C5 -180°; C2-O4-C5-C6 65°; C7-C8-O9-H20 -80°; hydrogen bond O9-H···O3 1.90 Å | 0.0
- 2: C1-C2-O4-C5 178°; C2-O4-C5-C6 -168°; C7-C8-O9-H20 -172° | 3.5
- 3: C1-C2-O4-C5 -179°; C2-O4-C5-C6 -170°; C7-C8-O9-H20 65° | 3.7
- 4: C1-C2-O4-C5 -180°; C2-O4-C5-C6 -168°; C7-C8-O9-H20 -59° | 6.6
- 5: C1-C2-O4-C5 -179°; C2-O4-C5-C6 -78°; C7-C8-O9-H20 178° | 7.0

### O=C(OCc1cccs1)OCC1CCC1

- 1: O1-C2-O3-C4 5°; C2-O3-C4-C5 82°; O3-C4-C5-C6 -92°; O1-C2-O10-C11 1°; C2-O10-C11-C12 -177° | 0.0
- 2: O1-C2-O3-C4 -5°; C2-O3-C4-C5 -81°; O3-C4-C5-C6 98°; O1-C2-O10-C11 0°; C2-O10-C11-C12 176° | 1.4
- 3: O1-C2-O3-C4 5°; C2-O3-C4-C5 82°; O3-C4-C5-C6 -93°; O1-C2-O10-C11 1°; C2-O10-C11-C12 -176° | 1.6
- 4: O1-C2-O3-C4 0°; C2-O3-C4-C5 -177°; O3-C4-C5-C6 104°; O1-C2-O10-C11 0°; C2-O10-C11-C12 176° | 4.2

### COCC(=O)SCC(C)=O

- 1: C1-O2-C3-C4 80°; O2-C3-C4-O5 -161°; C3-C4-S6-C7 -179°; C4-S6-C7-C8 66°; S6-C7-C8-C9 -156° | 0.0
- 2: C1-O2-C3-C4 -85°; O2-C3-C4-O5 167°; C3-C4-S6-C7 -178°; C4-S6-C7-C8 -98°; S6-C7-C8-C9 68° | 2.8
- 3: C1-O2-C3-C4 74°; O2-C3-C4-O5 5°; C3-C4-S6-C7 -177°; C4-S6-C7-C8 98°; S6-C7-C8-C9 -63° | 8.8
- 4: C1-O2-C3-C4 -71°; O2-C3-C4-O5 -17°; C3-C4-S6-C7 174°; C4-S6-C7-C8 -65°; S6-C7-C8-C9 154° | 9.2

### FC(F)(F)[C@@]12CCCC[C@H]1CCC2

- 1: F1-C2-C5-C6 173°; C2 on C5 axial; C13 on C5 equatorial; C11 on C10 equatorial | 0.0
- 2: F1-C2-C5-C6 -57° | 18.0